## Computed conformers (isolated molecules, atoms numbered as in the SMILES, hydrogens last, ±0.004 eV)

### CC[C@H]1C[C@@]2([N+](=O)[O-])CNCCCN[C@H]2N1

conformer: shape, ΔE (eV)
1: C1-C2-C3-C4 -179°; C4-C5-N6-O7 -106°, 0.000
2: C1-C2-C3-C4 65°; C4-C5-N6-O7 -106°, 0.012
3: C1-C2-C3-C4 -57°; C4-C5-N6-O7 -107°, 0.040
4: C1-C2-C3-C4 -57°; C4-C5-N6-O7 22°, 0.176

### C[C@](CBr)(c1cc(C(=O)CF)c(C(F)(F)F)cn1)[C@@H](Cl)C(N)=O

1: C1-C2-C3-Br4 -66°; C1-C2-C5-C6 9°; C6-C7-C8-O9 -131°; C7-C8-C10-F11 19°; C7-C12-C13-F14 160°, 0.000
2: C1-C2-C3-Br4 178°; C1-C2-C5-C6 -138°; C6-C7-C8-O9 -53°; C7-C8-C10-F11 2°; C7-C12-C13-F14 -14°, 0.062
3: C1-C2-C3-Br4 -56°; C1-C2-C5-C6 128°; C6-C7-C8-O9 -127°; C7-C8-C10-F11 14°; C7-C12-C13-F14 -82°, 0.065
4: C1-C2-C3-Br4 57°; C1-C2-C5-C6 -49°; C6-C7-C8-O9 -55°; C7-C8-C10-F11 1°; C7-C12-C13-F14 -134°, 0.067
5: C1-C2-C3-Br4 179°; C1-C2-C5-C6 -130°; C6-C7-C8-O9 -117°; C7-C8-C10-F11 33°; C7-C12-C13-F14 -80°, 0.077

### C#CCCOCC=C

1: C2-C3-C4-O5 -180°; C3-C4-O5-C6 180°; C4-O5-C6-C7 71°; O5-C6-C7-C8 -123°, 0.000
2: C2-C3-C4-O5 -179°; C3-C4-O5-C6 -180°; C4-O5-C6-C7 178°; O5-C6-C7-C8 126°, 0.012
3: C2-C3-C4-O5 -178°; C3-C4-O5-C6 -175°; C4-O5-C6-C7 82°; O5-C6-C7-C8 9°, 0.021
4: C2-C3-C4-O5 -68°; C3-C4-O5-C6 173°; C4-O5-C6-C7 -82°; O5-C6-C7-C8 -8°, 0.033
5: C2-C3-C4-O5 -66°; C3-C4-O5-C6 173°; C4-O5-C6-C7 70°; O5-C6-C7-C8 -124°, 0.039

18
C#CCCOCC=C conformer 1, 0.000 eV
C -1.740 -1.687 -3.157
C -1.263 -0.714 -2.629
C -0.683 0.444 -1.954
C -0.452 0.163 -0.480
O 0.096 1.334 0.087
C 0.349 1.198 1.476
C 1.499 0.283 1.760
C 1.409 -0.801 2.529
H -2.160 -2.536 -3.635
H 0.267 0.706 -2.418
H -1.343 1.305 -2.057
H -1.399 -0.087 0.012
H 0.224 -0.688 -0.360
H -0.550 0.842 1.992
H 0.570 2.205 1.826
H 2.441 0.545 1.293
H 0.472 -1.079 2.993
H 2.265 -1.432 2.721

18
C#CCCOCC=C conformer 2, 0.012 eV
C 0.107 -4.388 0.545
C 0.069 -3.336 -0.042
C 0.025 -2.041 -0.715
C 0.152 -0.898 0.277
O 0.084 0.305 -0.453
C 0.200 1.435 0.392
C 0.171 2.666 -0.449
C -0.674 3.672 -0.243
H 0.139 -5.321 1.050
H 0.833 -1.972 -1.443
H -0.913 -1.937 -1.260
H -0.657 -0.946 1.014
H 1.103 -0.968 0.816
H 1.145 1.375 0.947
H -0.617 1.453 1.121
H 0.896 2.710 -1.252
H -1.410 3.631 0.549
H -0.653 4.561 -0.856

18
C#CCCOCC=C conformer 3, 0.021 eV
C -2.888 2.682 0.310
C -1.877 2.125 0.658
C -0.664 1.418 1.059
C -0.592 0.039 0.427
O 0.589 -0.575 0.902
C 0.835 -1.820 0.288
C 1.500 -1.713 -1.054
C 1.987 -0.585 -1.564
H -3.774 3.183 0.011
H 0.215 1.992 0.765
H -0.635 1.314 2.144
H -1.466 -0.555 0.713
H -0.579 0.125 -0.663
H -0.100 -2.385 0.192
H 1.478 -2.379 0.969
H 1.587 -2.641 -1.607
H 1.916 0.346 -1.019
H 2.468 -0.571 -2.531

18
C#CCCOCC=C conformer 4, 0.033 eV
C -2.113 -0.684 -2.125
C -1.942 -0.901 -0.952
C -1.740 -1.140 0.476
C -0.595 -0.328 1.052
O 0.611 -0.819 0.506
C 1.723 -0.027 0.855
C 1.897 1.190 -0.007
C 1.192 1.438 -1.108
H -2.262 -0.503 -3.160
H -2.655 -0.888 1.014
H -1.541 -2.198 0.645
H -0.725 0.732 0.815
H -0.580 -0.440 2.142
H 1.659 0.273 1.909
H 2.601 -0.668 0.760
H 2.671 1.879 0.313
H 0.422 0.757 -1.443
H 1.376 2.327 -1.693